**Bond lengths and angles, calculated (gas phase, atoms numbered as in the SMILES, hydrogens last)**

**CC[C@H]1CC[C@H]2[C@@H](C(F)(F)F)N[C@H]2C1**

| bond | length (Å) |
| --- | --- |
| C1-C2 | 1.523 |
| C2-C3 | 1.524 |
| C3-C4 | 1.547 |
| C4-C5 | 1.534 |
| C5-C6 | 1.517 |
| C6-C7 | 1.544 |
| C7-C8 | 1.509 |
| C8-F9 | 1.342 |
| C8-F10 | 1.342 |
| C8-F11 | 1.330 |
| C7-N12 | 1.467 |
| N12-C13 | 1.486 |
| C13-C14 | 1.517 |
| C14-C3 | 1.530 |
| C13-C6 | 1.551 |

| angle | value (degrees) |
| --- | --- |
| C1-C2-C3 | 113.4 |
| C2-C3-C4 | 111.8 |
| C2-C3-C14 | 111.8 |
| C4-C3-C14 | 110.5 |
| C3-C4-C5 | 113.2 |
| C4-C5-C6 | 109.4 |
| C5-C6-C7 | 118.9 |
| C5-C6-C13 | 109.7 |
| C7-C6-C13 | 85.0 |
| C6-C7-C8 | 121.2 |
| C6-C7-N12 | 89.6 |
| C8-C7-N12 | 115.2 |
| C7-C8-F9 | 110.4 |
| C7-C8-F10 | 110.0 |

**CC[C@H]1CC[C@H]2[C@@H](C1)N[C@H]2C(F)(F)F**

| bond | length (Å) |
| --- | --- |
| C1-C2 | 1.523 |
| C2-C3 | 1.526 |
| C3-C4 | 1.526 |
| C4-C5 | 1.523 |
| C5-C6 | 1.530 |
| C6-C7 | 1.550 |
| C7-C8 | 1.513 |
| C7-N9 | 1.503 |
| N9-C10 | 1.488 |
| C10-C11 | 1.508 |
| C11-F12 | 1.337 |
| C11-F13 | 1.341 |
| C11-F14 | 1.339 |
| C8-C3 | 1.528 |
| C10-C6 | 1.543 |

| angle | value (degrees) |
| --- | --- |
| C1-C2-C3 | 114.2 |
| C2-C3-C4 | 111.3 |
| C2-C3-C8 | 111.6 |
| C4-C3-C8 | 109.2 |
| C3-C4-C5 | 110.5 |
| C4-C5-C6 | 111.4 |
| C5-C6-C7 | 113.4 |
| C5-C6-C10 | 116.2 |
| C7-C6-C10 | 83.5 |
| C6-C7-C8 | 120.2 |
| C6-C7-N9 | 90.9 |
| C8-C7-N9 | 118.0 |
| C7-C8-C3 | 114.4 |
| C7-N9-C10 | 87.1 |